Calculated heats of reaction (isolated molecules, 298.15 K, ±0.03 eV)

{"reaction": "CS(=O)C(C)(N)C#N + ClCl (chlorine) → CC(N)(C#N)S(=O)CCl + Cl (hydrogen chloride)", "type": "chlorination of a saturated carbon", "heat_of_reaction_ev": -0.962, "delta_g_ev": -0.935}
{"reaction": "CS(=O)C(C)(N)C#N + O (water) → CS(=O)C(C)(N)C(N)=O", "type": "addition of water to the C≡N bond", "heat_of_reaction_ev": -1.097, "delta_g_ev": -0.566}
{"reaction": "CS(=O)C(C)(N)C#N + ClCl (chlorine) → CS(=O)C(N)(C#N)CCl + Cl (hydrogen chloride)", "type": "chlorination of a saturated carbon", "heat_of_reaction_ev": -1.083, "delta_g_ev": -1.059}
{"reaction": "CS(=O)C(C)(N)C#N + C (methane) → CC (ethane) + CS(=O)C(N)C#N", "type": "exchange of groups with methane", "heat_of_reaction_ev": 0.330, "delta_g_ev": 0.279}